Interaction energies, computed (isolated molecules, molecules kept rigid in the shapes that they have in contact, zero with the same shapes far apart, from a machine-learned potential, ±0.4 kJ/mol)

**C#CCCC=S and C1CO1, S···C**

| distance (Å) | interaction energy (kJ/mol) |
| --- | --- |
| 3.49 | -9 |
| 3.69 | -17 |
| 3.89 | -19 |
| 4.09 | -18 |
| 4.29 | -16 |
| 4.59 | -13 |
| 4.89 | -10 |
| 5.39 | -6 |
| 5.89 | -4 |
| 6.89 | -2 |
| 7.89 | -1 |
| 9.89 | 0 |

**C[C@@H](O)CO and NC=O, H···O**

| distance (Å) | interaction energy (kJ/mol) |
| --- | --- |
| 1.43 | -18 |
| 1.63 | -43 |
| 1.83 | -49 |
| 2.03 | -46 |
| 2.23 | -40 |
| 2.53 | -30 |
| 2.83 | -22 |
| 3.33 | -13 |
| 3.83 | -8 |
| 4.83 | -3 |
| 5.83 | -2 |
| 7.83 | -1 |

**C and [SiH4], C···Si**

| distance (Å) | interaction energy (kJ/mol) |
| --- | --- |
| 3.37 | -1 |
| 3.57 | -3 |
| 3.77 | -3 |
| 3.97 | -3 |
| 4.17 | -3 |
| 4.47 | -2 |
| 4.77 | -1 |
| 5.27 | -1 |
| 5.77 | 0 |
| 6.77 | 0 |
| 7.77 | 0 |
| 9.77 | 0 |

**Clc1ccccc1 and CSSC, C···S**

| distance (Å) | interaction energy (kJ/mol) |
| --- | --- |
| 3.12 | -7 |
| 3.32 | -15 |
| 3.52 | -16 |
| 3.72 | -16 |
| 3.92 | -14 |
| 4.22 | -10 |
| 4.52 | -8 |
| 5.02 | -5 |
| 5.52 | -3 |
| 6.52 | -1 |
| 7.52 | -1 |
| 9.52 | 0 |

**O=C(O)OCS and Nc1ccccc1, S···N**

| distance (Å) | interaction energy (kJ/mol) |
| --- | --- |
| 3.12 | -19 |
| 3.32 | -29 |
| 3.52 | -32 |
| 3.72 | -30 |
| 3.92 | -27 |
| 4.22 | -21 |
| 4.52 | -16 |
| 5.02 | -10 |
| 5.52 | -6 |
| 6.52 | -2 |
| 7.52 | -1 |
| 9.52 | 0 |

**CNCC(=O)O and CC#N, C···C**

| distance (Å) | interaction energy (kJ/mol) |
| --- | --- |
| 2.71 | -25 |
| 2.91 | -39 |
| 3.11 | -43 |
| 3.31 | -41 |
| 3.51 | -37 |
| 3.81 | -30 |
| 4.11 | -24 |
| 4.61 | -16 |
| 5.11 | -11 |
| 6.11 | -6 |
| 7.11 | -4 |
| 9.11 | -2 |